**Calculated vibrations (gas phase, harmonic)**

**COCCCCS(C)(=O)=O, C6H14O3S**

Harmonic vibrations (cm^-1): 30, 51, 75, 106, 111, 151, 203, 230, 251, 267, 287, 306, 340, 420, 467, 519, 551, 710, 738, 796, 830, 918, 938, 969, 978, 1050, 1074, 1089, 1115, 1163, 1176, 1182, 1195, 1236, 1254, 1283, 1309, 1338, 1353, 1354, 1377, 1410, 1428, 1454, 1464, 1467, 1483, 1484, 1501, 1513, 1513, 1530, 2975, 2996, 3012, 3038, 3050, 3052, 3060, 3065, 3079, 3102, 3121, 3142, 3169, 3179
Zero-point energy: 5.584 eV
Entropy at 298.15 K (vibrations below 60 cm^-1 counted as 60): 463.6 J/(mol K)
Rotational constants (GHz): 2.682, 0.421, 0.401

**CO/C(CCC(=O)O)=N/CB(O)O, C6H12BNO5**

Harmonic vibrations (cm^-1): 19, 40, 43, 62, 76, 102, 151, 189, 209, 232, 270, 282, 297, 390, 439, 452, 487, 507, 513, 592, 602, 627, 645, 691, 739, 814, 822, 824, 888, 958, 972, 1027, 1055, 1090, 1094, 1099, 1167, 1185, 1211, 1221, 1226, 1255, 1270, 1313, 1343, 1383, 1410, 1430, 1445, 1467, 1469, 1478, 1480, 1492, 1513, 1739, 1815, 3010, 3053, 3058, 3063, 3072, 3123, 3130, 3149, 3166, 3724, 3771, 3860
Zero-point energy: 5.442 eV
Entropy at 298.15 K (vibrations below 60 cm^-1 counted as 60): 505.0 J/(mol K)
Rotational constants (GHz): 1.091, 0.431, 0.356